Computed acidities (isolated molecules, 298.15 K, ±0.5 kcal/mol)

COC(=O)CNC(=O)OCN:

{"ion_formed": "COC(=O)C[N-]C(=O)OCN", "atom": "N", "deprotonation_enthalpy_kcal_per_mol": 355.5}
{"ion_formed": "COC(=O)[CH-]NC(=O)OCN", "atom": "C", "deprotonation_enthalpy_kcal_per_mol": 360.3}

COC(=O)CNC(=O)OCNC(C)=O:

{"ion_formed": "COC(=O)C[N-]C(=O)OCNC(C)=O", "atom": "N", "deprotonation_enthalpy_kcal_per_mol": 346.6}
{"ion_formed": "COC(=O)CNC(=O)OC[N-]C(C)=O", "atom": "N", "deprotonation_enthalpy_kcal_per_mol": 352.5}
{"ion_formed": "COC(=O)[CH-]NC(=O)OCNC(C)=O", "atom": "C", "deprotonation_enthalpy_kcal_per_mol": 353.1}
{"ion_formed": "[CH2-]C(=O)NCOC(=O)NCC(=O)OC", "atom": "C", "deprotonation_enthalpy_kcal_per_mol": 364.1}

COC(=O)CNC(=O)OCO:

{"ion_formed": "COC(=O)C[N-]C(=O)OCO", "atom": "N", "deprotonation_enthalpy_kcal_per_mol": 349.7}
{"ion_formed": "COC(=O)[CH-]NC(=O)OCO", "atom": "C", "deprotonation_enthalpy_kcal_per_mol": 357.5}